**Enthalpies of isomers (calculated, isolated molecules, 298.15 K)**

**C7H13NO2 (±0.5 kcal/mol)**

isomer	relative enthalpy (kcal/mol)
CC(=O)C[C@H](C=O)N(C)C	0.0
COC/C(CC1CC1)=N/O	50.5

**C10H22N2S (±0.2 kcal/mol)**

isomer	relative enthalpy (kcal/mol)
C[C@H]1CC[C@H](SCN)C[C@@H]1N(C)C	0.0
C[C@H]1CC[C@@H](SCN)C[C@@H]1N(C)C	0.7
C[C@H]1CC[C@@H](SCN)C[C@H]1N(C)C	3.3
C[C@H]1CC[C@H](SCN)C[C@H]1N(C)C	3.5

**C12H13F (±0.2 kcal/mol)**

isomer	relative enthalpy (kcal/mol)
Cc1ccc(/C=C/C=C/CF)cc1	0.0
Cc1ccc(/C=C/C=C\CF)cc1	1.7
Cc1ccc(/C=C\C=C\CF)cc1	2.5
Cc1ccc(/C=C\C=C/CF)cc1	4.3

**C13H16N4O3 (±0.3 kcal/mol)**

isomer	relative enthalpy (kcal/mol)
C[C@H]1CCCC[C@@H](C(=O)Oc2nncc3onnc23)C1	0.0
C[C@H]1CCCC[C@H](C(=O)Oc2nncc3onnc23)C1	0.0

**C7H11F2NO2 (±0.5 kcal/mol)**

isomer	relative enthalpy (kcal/mol)
O=C(CCO)C1(C(F)F)CNC1	0.0
O=[N+]([O-])[C@H]1CCC[C@@H](C(F)F)C1	19.0

**C13H17Cl (±0.2 kcal/mol)**

isomer	relative enthalpy (kcal/mol)
Cl[C@@H]1CC[C@@H](Cc2ccccc2)CC1	0.0
Cl[C@@H]1CC[C@H](Cc2ccccc2)CC1	0.2